Conformers, computed (gas phase, atoms numbered as in the SMILES, hydrogens last, ±0.4 kJ/mol):

**CNc1ccc2occ(OC(=O)n3ccnn3)c2c1**

conformer,shape,relative energy (kJ/mol)
1,C1-N2-C3-C4 -166°; C8-C9-O10-C11 2°; C9-O10-C11-O12 -1°; O10-C11-N13-C14 -178°,0.0
2,C1-N2-C3-C4 20°; C8-C9-O10-C11 2°; C9-O10-C11-O12 0°; O10-C11-N13-C14 -179°,3.3
3,C1-N2-C3-C4 167°; C8-C9-O10-C11 125°; C9-O10-C11-O12 -1°; O10-C11-N13-C14 179°,7.7
4,C1-N2-C3-C4 166°; C8-C9-O10-C11 -2°; C9-O10-C11-O12 -1°; O10-C11-N13-C14 -2°,7.8

**CNc1cccc(C(=O)NC2(OC)COCOC2)c1NN**

conformer,shape,relative energy (kJ/mol)
1,C1-N2-C3-C4 11°; C6-C7-C8-O9 -150°; C7-C8-N10-C11 175°; C8-N10-C11-O12 -178°; N10-C11-O12-C13 -83°; N10 on C11 equatorial; O12 on C11 axial; hydrogen bond N20-H···O9 1.91 Å,0.0
2,C1-N2-C3-C4 17°; C6-C7-C8-O9 -145°; C7-C8-N10-C11 175°; C8-N10-C11-O12 -97°; N10-C11-O12-C13 76°; N10 on C11 equatorial; O12 on C11 axial; hydrogen bond N20-H···O9 2.02 Å,3.1
3,C1-N2-C3-C4 -17°; C6-C7-C8-O9 -143°; C7-C8-N10-C11 179°; C8-N10-C11-O12 -179°; N10-C11-O12-C13 -83°; N10 on C11 equatorial; O12 on C11 axial; hydrogen bond N20-H···O9 2.26 Å,4.5
4,C1-N2-C3-C4 12°; C6-C7-C8-O9 -148°; C7-C8-N10-C11 168°; C8-N10-C11-O12 -72°; N10-C11-O12-C13 170°; N10 on C11 equatorial; O12 on C11 axial; hydrogen bond N20-H···O9 1.96 Å,11.6
5,C1-N2-C3-C4 7°; C6-C7-C8-O9 -19°; C7-C8-N10-C11 157°; C8-N10-C11-O12 -73°; N10-C11-O12-C13 168°; N10 on C11 equatorial; O12 on C11 axial,21.2